**Calculated isomers (isolated molecules, 298.15 K)**

C8H11BrF2N2O3S (±1.1 kJ/mol):

isomer: ΔH relative to the lowest isomer listed (kJ/mol)
- C[C@H]1[C@H](NO)[C@@]2(C(F)F)[C@H]([N+](=O)[O-])[C@@H](Br)S[C@H]12: 107
- C[C@H]1[C@H](NO)[C@]2(C(F)F)[C@@H]1S[C@@H](Br)[C@@H]2[N+](=O)[O-]: 101
- C[C@H]1[C@H](NO)[C@]2(C(F)F)[C@H]1S[C@H](Br)[C@H]2[N+](=O)[O-]: 15
- C[C@H]1[C@H](NO)[C@]2(C(F)F)[C@H]1S[C@H](Br)[C@@H]2[N+](=O)[O-]: 0

C6H8ClNO2 (±0.8 kJ/mol):

- NC(=O)CC(=O)/C=C\CCl: 7
- NC(=O)CC(=O)/C=C/CCl: 0

C12H15N7O3 (±4 kJ/mol):

- NC/C(=C\OCc1ccc(NN)c(C(=O)O)c1)c1nn[nH]n1: 267
- Cc1c[nH]nc1NC(=O)CN(CO)C(=O)Nc1ncccn1: 0

C9H7F3O (±1 kJ/mol):

- FC(F)(F)/C=C\C=C/c1ccco1: 21
- FC(F)(F)/C=C\C=C\c1ccco1: 12
- FC(F)(F)/C=C/C=C\c1ccco1: 7
- FC(F)(F)/C=C/C=C/c1ccco1: 0